Calculated positions (Å), displacements from the relaxed shape (Å), forces (eV/Å, ±0.009) and work on the way back, half of force times distance (eV), a distorted molecule. Atoms in the order of the SMILES, hydrogens last

# CC(=O)OOC[Si](C)(C)C

atom x y z dx dy dz Fx Fy Fz work
C1 3.62 -1.92 -1.61 -0.10 -0.11 -0.02 1.25 5.04 1.67 0.36
C2 2.31 -1.57 -0.78 -0.09 -0.02 0.15 -0.27 -5.46 -4.62 0.28
O3 1.35 -2.38 -0.92 -0.11 -0.08 -0.04 2.06 3.02 1.55 0.27
O4 2.48 -0.41 -0.28 0.06 -0.10 0.08 -1.54 2.18 1.87 0.08
O5 1.17 -0.02 0.47 -0.04 0.05 0.08 0.08 0.16 -0.52 0.02
C6 0.23 0.51 -0.47 -0.01 0.02 0.01 -0.87 -1.93 1.32 0.01
Si7 -1.42 0.75 0.60 -0.08 0.05 0.05 0.92 -1.86 -2.18 0.14
C8 -1.84 -1.03 1.13 0.04 -0.04 -0.01 -0.69 1.92 -1.37 0.05
C9 -2.65 1.48 -0.68 -0.04 0.03 -0.09 5.07 0.83 2.08 0.18
C10 -1.08 1.80 2.03 -0.09 -0.03 0.04 5.02 3.07 -4.76 0.37
H11 4.35 -0.95 -1.79 0.06 -0.05 -0.07 -2.14 -1.94 0.39 0.03
H12 3.41 -2.29 -2.55 -0.12 0.00 0.00 -0.73 -1.12 -1.64 -0.04
H13 4.27 -2.48 -1.03 -0.01 0.02 -0.06 0.72 -1.64 0.88 0.05
H14 0.56 1.42 -0.86 -0.03 -0.03 0.01 0.73 1.76 -0.77 0.04
H15 0.03 -0.21 -1.29 -0.01 -0.02 0.02 0.02 0.31 0.53 0.00
H16 -2.76 -0.97 1.67 0.03 -0.05 -0.07 -0.76 -0.36 0.45 0.02
H17 -1.92 -1.70 0.29 0.15 -0.05 -0.01 -0.14 -0.17 -0.25 0.00
H18 -1.08 -1.34 1.75 0.02 0.10 0.00 1.37 -0.71 1.23 0.02
H19 -3.43 1.52 -0.09 0.13 -0.06 -0.01 -4.78 0.42 2.42 0.34
H20 -2.72 0.84 -1.44 0.06 0.03 0.02 -0.48 -2.19 -3.08 0.08
H21 -2.30 2.46 -0.91 -0.01 0.03 0.04 0.13 0.87 -0.58 0.00
H22 -0.63 2.88 1.56 0.04 0.07 -0.09 -1.53 -2.62 1.21 0.18
H23 -1.78 1.98 2.66 0.11 0.01 0.06 -4.95 1.46 3.59 0.16
H24 -0.28 1.53 2.64 -0.07 0.11 0.01 1.50 -1.03 0.58 0.11

Sum of the work: 2.71 eV. Energy above the relaxed shape: 2.76 eV